Conformers (calculated, gas phase, atoms numbered as in the SMILES, hydrogens last, ±0.4 kJ/mol)

C=Cc1c(F)cc(S(C)(=O)=O)nc1C=O

| conformer | shape | relative energy (kJ/mol) |
| --- | --- | --- |
| 1 | C1-C2-C3-C4 -28°; C6-C7-S8-C9 133°; N12-C13-C14-O15 173° | 0.0 |
| 2 | C1-C2-C3-C4 -29°; C6-C7-S8-C9 -131°; N12-C13-C14-O15 178° | 0.1 |
| 3 | C1-C2-C3-C4 -138°; C6-C7-S8-C9 145°; N12-C13-C14-O15 31° | 12.0 |

C=Cc1c(F)nc(O)c(N)c1C=O

| conformer | shape | relative energy (kJ/mol) |
| --- | --- | --- |
| 1 | C1-C2-C3-C4 140°; N6-C7-O8-H17 0°; C7-C9-N10-H18 171°; C9-C11-C12-O13 -14°; hydrogen bond N10-H···O13 1.95 Å | 0.0 |
| 2 | C1-C2-C3-C4 -140°; N6-C7-O8-H17 162°; C7-C9-N10-H18 176°; C9-C11-C12-O13 21°; hydrogen bond N10-H···O13 1.97 Å | 21.9 |
| 3 | C1-C2-C3-C4 -24°; N6-C7-O8-H17 0°; C7-C9-N10-H18 10°; C9-C11-C12-O13 153° | 26.1 |
| 4 | C1-C2-C3-C4 -136°; N6-C7-O8-H17 -159°; C7-C9-N10-H18 178°; C9-C11-C12-O13 14°; hydrogen bond N10-H···O13 1.95 Å | 26.1 |
| 5 | C1-C2-C3-C4 -19°; N6-C7-O8-H17 0°; C7-C9-N10-H18 -9°; C9-C11-C12-O13 -149° | 26.4 |